Geometry, computed (gas phase, Å, at the energy minimum)

22
C7H12N2O
C -2.514 -0.412 2.535
H -2.353 -1.842 -0.329
C 2.034 -0.097 0.159
H -0.814 2.124 -1.808
C 0.713 0.457 0.673
H 0.822 1.518 -2.060
H -0.714 -1.903 0.328
C -2.095 -0.809 1.477
H 0.889 1.394 1.206
N 1.793 -1.344 -0.563
H 1.316 -1.151 -1.436
O -1.872 0.035 -1.793
H 2.667 -1.787 -0.807
H 0.274 -0.241 1.378
N -0.226 0.715 -0.403
C 0.092 1.809 -1.302
C -1.241 -0.117 -0.760
H 2.670 -0.312 1.017
C -1.588 -1.266 0.186
H 0.500 2.633 -0.720
H 2.545 0.665 -0.441
H -2.896 -0.069 3.464

Structure: C#CCC(=O)N(C)CCN

29
C9H19N
C -0.703 0.124 -1.243
H 0.510 1.856 -1.098
H -1.799 1.519 0.864
H -1.514 0.577 -1.822
H -2.775 -2.425 -0.757
H -0.725 -3.058 0.100
C 0.925 0.752 0.679
H 0.348 0.540 1.587
H -3.113 -0.949 -1.350
H 1.983 -0.510 -0.731
C 0.930 -1.819 0.642
H 0.563 -1.749 1.671
H 2.580 2.037 0.154
C -0.228 -2.164 -0.286
C 1.917 1.867 1.005
C -0.063 1.233 -0.402
H -1.595 -0.727 0.525
N -2.375 -1.633 -1.244
H 2.615 -0.540 0.898
C -1.147 2.111 0.219
H 1.415 2.808 1.229
H 1.633 -2.654 0.627
H -0.724 2.911 0.825
H -1.766 2.568 -0.553
H 2.533 1.603 1.863
H 0.150 -2.423 -1.278
H 0.006 -0.257 -1.980
C 1.686 -0.530 0.322
C -1.268 -1.067 -0.468

Structure: C[C@@H]1CCC[C@H](N)C[C@H]1C

21
C5H10N2O3S
C 1.637 0.559 1.359
H -1.110 -3.225 0.174
H 3.511 0.191 0.691
H -2.253 0.083 -0.158
H 0.832 2.574 1.536
O 1.491 -0.454 2.016
H 2.763 1.596 0.001
H -1.036 -0.910 0.674
C -1.534 -2.990 -0.793
O -1.300 2.458 -0.374
C -1.386 -0.561 -0.301
N 2.779 0.879 0.707
C 0.516 1.576 1.233
H -1.797 -3.816 -1.437
S -0.064 1.756 -0.443
H -0.320 1.251 1.846
C -1.731 -1.728 -1.168
N -0.368 0.254 -0.979
H -2.146 -1.497 -2.142
O 1.036 2.245 -1.218
H 0.481 -0.239 -1.223

Structure: C=CCNS(=O)(=O)CC(N)=O

12
C5H4N2O
H -1.671 -1.808 0.906
H 2.373 -0.388 1.108
C 1.357 -0.350 0.736
N -1.173 -0.176 -0.249
C -0.556 1.710 -1.571
C -0.176 0.645 -0.582
C 0.402 -1.266 1.161
H 0.640 -2.043 1.872
O 0.207 2.536 -1.998
N 1.081 0.613 -0.139
H -1.614 1.663 -1.872
C -0.870 -1.135 0.629

Structure: O=Cc1ncccn1

31
C12H15F3O
F 1.619 -1.946 4.720
C -1.668 1.143 0.543
H -3.324 0.955 1.892
C -1.008 -0.312 -2.365
H -2.272 1.560 -0.252
C -1.501 0.276 2.787
F 1.464 -2.148 2.582
H 0.518 1.544 -3.679
C 0.342 1.311 -0.978
H 1.534 0.314 1.276
C -2.264 0.804 1.752
H 2.089 1.051 -3.039
C 0.854 -1.687 3.676
H -0.960 -1.084 -3.134
O 0.652 -0.357 3.634
C -0.144 0.107 2.577
C 1.079 0.706 -3.263
C 0.467 0.449 1.383
H -0.201 2.145 -1.430
H 0.744 -1.446 -0.582
F -0.282 -2.374 3.803
C 1.209 -1.013 -1.467
C 0.399 0.162 -2.009
H 1.148 -0.069 -4.028
H -1.518 -0.732 -1.498
H -1.612 0.511 -2.752
H -1.936 0.008 3.739
H 1.363 1.654 -0.799
H 2.222 -0.702 -1.203
H 1.285 -1.795 -2.223
C -0.299 0.966 0.338

Structure: CC(C)(C)Cc1cccc(OC(F)(F)F)c1

50
C18H26N4OS
N 0.036 -0.290 -2.411
H 1.385 0.252 -0.625
C 0.719 0.102 3.874
H -4.127 -2.677 -1.856
H 0.505 0.276 4.930
H 1.310 -1.550 1.710
C 4.388 1.788 1.552
C -0.512 0.059 -1.250
H 2.138 2.447 0.060
H -5.553 -1.568 -4.324
H 4.513 -0.127 2.248
H -3.706 -2.588 -5.599
H 4.554 1.589 0.481
H 5.351 2.031 1.998
H -5.813 -2.182 -1.911
C 2.611 0.147 1.611
C 3.420 2.949 1.695
H -0.209 -0.241 3.414
H 2.023 1.798 3.749
C 1.524 1.239 1.745
H -2.096 -0.915 -5.377
S -4.438 -0.311 -1.886
H -2.300 0.321 -0.063
N 0.444 0.372 -0.287
H 2.805 -0.041 0.541
C -2.067 -0.610 -3.318
N -0.740 -0.613 -3.437
C -2.826 -0.934 -4.570
H 1.445 -1.916 4.143
C 1.151 1.413 3.222
H 1.319 3.349 1.325
C -1.894 0.062 -1.026
C -4.890 -2.298 -3.854
C 0.247 0.904 0.963
C 2.169 -1.159 2.263
H 3.797 3.817 1.153
H -5.351 -3.279 -3.991
H -3.558 -0.143 -4.755
C -3.542 -2.289 -4.563
H 3.349 3.225 2.747
H 2.969 -1.897 2.160
C -4.834 -2.019 -2.361
O -0.865 1.146 1.394
H 2.681 -0.673 4.292
C 1.795 -0.968 3.729
C -2.689 -0.300 -2.092
H -2.883 -3.042 -4.123
H 0.354 2.151 3.295
C 2.053 2.561 1.145
N 3.837 0.627 2.240

Structure: O=C(Nc1cc2c(nn1)CCCCS2)[C@@]12CCCC[C@@H]1NCCC2